# Tautomeric equilibria, calculated (isolated molecules, 298.15 K, ±0.02 eV)

tautomer A: tautomer B | ΔH (A to B) (eV) | ΔG (A to B) (eV) | B at equilibrium (%)
CC(C)(C)OC(=O)C=C(O)O: CC(C)(C)OC(=O)CC(=O)O | -0.354 | -0.389 | >99
CC(C)(C)OC(O)=CC(=O)O: CC(C)(C)OC(=O)CC(=O)O | -0.389 | -0.426 | >99
CC1CC1=CNc1ccc(C(F)F)cn1: CC1CC1C=Nc1ccc(C(F)F)cn1 | -0.521 | -0.496 | >99
CC1CC1=CN=c1ccc(C(F)F)c[nH]1: CC1CC1C=Nc1ccc(C(F)F)cn1 | -1.074 | -1.060 | >99
C#Cc1c[nH]c2cc(OC(=C)O)ccc12: C#Cc1c[nH]c2cc(OC(C)=O)ccc12 | -1.047 | -1.065 | >99
OC=C1CSC(O)C1: O=CC1CSC(O)C1 | -0.389 | -0.334 | >99
NC(=O)C(N)C(O)=NCC1CC1: NC(=O)C(N)C(=O)NCC1CC1 | -0.588 | -0.589 | >99
N=C(O)C(N)C(=O)NCC1CC1: NC(=O)C(N)C(=O)NCC1CC1 | -0.514 | -0.530 | >99
N=C(O)C(=N)C(O)NCC1CC1: NC(=O)C(N)C(=O)NCC1CC1 | -1.563 | -1.571 | >99
NC(O)=C(N)C(O)=NCC1CC1: NC(=O)C(N)C(=O)NCC1CC1 | -1.084 | -1.106 | >99
OC(OCBr)=C(O)C(F)(F)F: O=C(OCBr)C(O)C(F)(F)F | -1.027 | -1.030 | >99
O=C(C(O)OCBr)C(F)(F)F: O=C(OCBr)C(O)C(F)(F)F | -0.777 | -0.771 | >99
COc1ccc(C(=O)C(O)=S)cc1: COc1ccc(C(=O)C(=O)S)cc1 | -0.265 | -0.258 | >99
C=C(O)OCN(C)C: CC(=O)OCN(C)C | -1.110 | -1.134 | >99
N=C(O)COC(=O)NCCO: NC(=O)COC(=O)NCCO | -0.516 | -0.476 | >99
NC(=O)COC(O)=NCCO: NC(=O)COC(=O)NCCO | -0.831 | -0.806 | >99
NC(O)=COC(O)=NCCO: NC(=O)COC(=O)NCCO | -1.897 | -1.866 | >99
NC(O)=COC(=O)NCCO: NC(=O)COC(=O)NCCO | -1.107 | -1.043 | >99
C=CC(=O)CC(=O)C[N+](=O)[O-]: C=CC(O)=CC(=O)C[N+](=O)[O-] | -0.223 | -0.196 | >99
C=CC(=O)C=C(O)C=[N+]([O-])O: C=CC(O)=CC(=O)C[N+](=O)[O-] | -0.369 | -0.381 | >99
C=CC(=O)CC(=O)C=[N+]([O-])O: C=CC(O)=CC(=O)C[N+](=O)[O-] | -0.543 | -0.530 | >99
C=CC(=O)C=C(O)C[N+](=O)[O-]: C=CC(O)=CC(=O)C[N+](=O)[O-] | -0.080 | -0.073 | 95
C=CC1CCCC(C(=N)O)N1: C=CC1CCCC(C(N)=O)N1 | -0.598 | -0.623 | >99
C=CC1CCCC(=C(N)O)N1: C=CC1CCCC(C(N)=O)N1 | -1.102 | -1.118 | >99
NS(=O)(=O)c1nn[nH]n1: NS(=O)(=O)c1nnn[nH]1 | -0.001 | -0.008 | 57